**Effects of one substituent (computed, isolated molecules, 298.15 K, ±0.5 kcal/mol)**

Bond dissociation enthalpy:

substituent,molecule,product,bond dissociation enthalpy (kcal/mol)
trifluoromethyl,O=C(NC(Cl)C(F)(F)F)c1ccccc1,O=[C]NC(Cl)C(F)(F)F + [c]1ccccc1,103.4
carboxy,O=C(NC(Cl)C(=O)O)c1ccccc1,O=[C]NC(Cl)C(=O)O + [c]1ccccc1,103.2
methylsulfonyl,CS(=O)(=O)C(Cl)NC(=O)c1ccccc1,CS(=O)(=O)C(Cl)N[C]=O + [c]1ccccc1,104.2
carbamoyl,NC(=O)C(Cl)NC(=O)c1ccccc1,NC(=O)C(Cl)N[C]=O + [c]1ccccc1,103.3
acetyl,CC(=O)C(Cl)NC(=O)c1ccccc1,CC(=O)C(Cl)N[C]=O + [c]1ccccc1,103.1

substituent,molecule,product,bond dissociation enthalpy (kcal/mol)
acetyl,C#CCC(O)CC(C)=O,C#CCC(O)[CH]C(C)=O + [H],94.3
ethyl,C#CCC(O)CCC,C#CCC(O)[CH]CC + [H],100.5
azido,C#CCC(O)CN=[N+]=[N-],C#CCC(O)[CH]N=[N+]=[N-] + [H],93.1
hydroxy,C#CCC(O)CO,C#CCC(O)[CH]O + [H],95.2
aminomethyl,C#CCC(O)CCN,C#CCC(O)[CH]CN + [H],100.3

Proton affinity:

substituent,molecule,product,proton affinity (kcal/mol)
dimethylamino,CN(C)CNC(=O)NCN(C)C,CN(C)CNC(=[OH+])NCN(C)C,236.6
H,CNC(=O)NCN(C)C,CNC(=[OH+])NCN(C)C,225.3
ethyl,CCCNC(=O)NCN(C)C,CCCNC(=[OH+])NCN(C)C,231.5
methoxy,COCNC(=O)NCN(C)C,COCNC(=[OH+])NCN(C)C,225.7
methyl,CCNC(=O)NCN(C)C,CCNC(=[OH+])NCN(C)C,231.3